Vibrations (computed, gas phase, harmonic)

**C(=N\[C@@H]1CN[C@@H]2CCCO[C@@H]12)/c1cn[nH]n1, C10H15N5O**

Frequencies (harmonic, cm-1): 28, 39, 47, 109, 117, 152, 211, 248, 285, 300, 349, 357, 383, 424, 480, 508, 527, 541, 576, 613, 680, 713, 720, 794, 835, 852, 885, 887, 891, 936, 956, 970, 988, 997, 1004, 1028, 1045, 1070, 1099, 1130, 1139, 1151, 1154, 1164, 1184, 1209, 1216, 1232, 1240, 1256, 1270, 1303, 1312, 1321, 1339, 1346, 1353, 1373, 1378, 1390, 1404, 1415, 1422, 1439, 1466, 1486, 1499, 1501, 1503, 1509, 1562, 1706, 2952, 2989, 2999, 3006, 3022, 3042, 3058, 3063, 3089, 3096, 3116, 3126, 3292, 3493, 3679
Zero-point energy: 164.5 kcal/mol
Entropy at 298.15 K (vibrations below 60 cm^-1 counted as 60): 483.2 J/(mol K)
Rotational constants (GHz): 1.293, 0.229, 0.210

**C(=N/C1CNCCNC1)/C1CCC1, C10H19N3**

Frequencies (harmonic, cm-1): 33, 43, 66, 119, 142, 156, 191, 240, 268, 339, 346, 386, 405, 438, 528, 550, 585, 599, 677, 731, 759, 778, 808, 858, 872, 888, 907, 915, 934, 941, 964, 986, 994, 1040, 1056, 1067, 1089, 1117, 1137, 1146, 1158, 1187, 1208, 1215, 1243, 1247, 1253, 1261, 1274, 1279, 1282, 1302, 1330, 1343, 1346, 1350, 1382, 1388, 1402, 1411, 1427, 1481, 1483, 1492, 1495, 1498, 1503, 1512, 1518, 1521, 1696, 2967, 2968, 2994, 3028, 3034, 3052, 3055, 3061, 3068, 3070, 3075, 3077, 3082, 3092, 3116, 3120, 3135, 3540, 3560
Zero-point energy: 182.5 kcal/mol
Entropy at 298.15 K (vibrations below 60 cm^-1 counted as 60): 465.7 J/(mol K)
Rotational constants (GHz): 1.729, 0.399, 0.360

**C(=N/[C@@H]1CNc2cnncc21)/c1ncnc2cnnnc12, C12H9N9**

Frequencies (harmonic, cm-1): 52, 60, 68, 83, 113, 141, 154, 179, 208, 249, 266, 337, 370, 407, 431, 434, 444, 477, 509, 520, 528, 559, 574, 579, 596, 644, 693, 719, 734, 775, 792, 828, 832, 853, 887, 904, 909, 921, 950, 956, 961, 981, 996, 1009, 1029, 1053, 1078, 1100, 1150, 1173, 1178, 1192, 1227, 1279, 1286, 1290, 1312, 1329, 1337, 1344, 1355, 1366, 1375, 1405, 1432, 1454, 1463, 1511, 1532, 1571, 1612, 1616, 1622, 1630, 1707, 3063, 3074, 3108, 3131, 3180, 3186, 3196, 3206, 3600
Zero-point energy: 136.4 kcal/mol
Entropy at 298.15 K (vibrations below 60 cm^-1 counted as 60): 516.8 J/(mol K)
Rotational constants (GHz): 0.482, 0.394, 0.351

**C(=N/[C@@H]1CO[C@@]23SCOCC[C@H]2C[C@H]3C1)/c1cc[nH]n1, C14H19N3O2S**

Frequencies (harmonic, cm-1): 26, 36, 49, 86, 93, 144, 146, 161, 168, 201, 244, 250, 271, 301, 336, 358, 400, 419, 434, 452, 491, 497, 501, 547, 554, 575, 631, 648, 663, 684, 711, 716, 772, 807, 815, 834, 873, 874, 883, 909, 920, 944, 951, 957, 986, 994, 995, 1025, 1030, 1043, 1066, 1071, 1096, 1098, 1105, 1111, 1133, 1154, 1165, 1171, 1207, 1221, 1226, 1240, 1268, 1272, 1274, 1285, 1292, 1304, 1318, 1327, 1343, 1349, 1360, 1370, 1384, 1386, 1406, 1417, 1425, 1433, 1475, 1476, 1483, 1488, 1490, 1496, 1509, 1515, 1565, 1696, 3026, 3031, 3039, 3042, 3047, 3059, 3066, 3074, 3077, 3089, 3092, 3099, 3104, 3118, 3118, 3128, 3264, 3282, 3678
Zero-point energy: 204.9 kcal/mol
Entropy at 298.15 K (vibrations below 60 cm^-1 counted as 60): 552.3 J/(mol K)
Rotational constants (GHz): 0.798, 0.161, 0.149

**C(=N\[C@@H]1CO[C@@]23SCOCC[C@H]2C[C@@H]3C1)/c1cc[nH]n1, C14H19N3O2S**

Frequencies (harmonic, cm-1): 24, 32, 47, 96, 110, 132, 156, 179, 195, 208, 213, 281, 290, 326, 341, 358, 376, 423, 443, 445, 459, 476, 501, 523, 532, 550, 585, 638, 662, 672, 690, 711, 780, 793, 824, 837, 848, 883, 887, 901, 923, 946, 953, 975, 977, 991, 1004, 1015, 1022, 1053, 1060, 1069, 1086, 1105, 1107, 1123, 1138, 1147, 1157, 1192, 1199, 1210, 1229, 1246, 1265, 1278, 1285, 1302, 1310, 1310, 1324, 1329, 1337, 1344, 1351, 1359, 1378, 1402, 1406, 1420, 1427, 1456, 1469, 1486, 1494, 1494, 1500, 1504, 1509, 1516, 1562, 1706, 2959, 2997, 3037, 3045, 3046, 3051, 3055, 3061, 3074, 3090, 3098, 3121, 3123, 3130, 3134, 3151, 3269, 3292, 3684
Zero-point energy: 204.8 kcal/mol
Entropy at 298.15 K (vibrations below 60 cm^-1 counted as 60): 550.3 J/(mol K)
Rotational constants (GHz): 0.914, 0.127, 0.122